Electron affinities of radicals, computed (gas phase, 298.15 K, ±2 kJ/mol)

radical	anion	electron affinity (kJ/mol)
CC(C)CN(C)C(=O)[CH]N(C)C	CC(C)CN(C)C(=O)[CH-]N(C)C	104.1
CC(=O)NCC#CCC[NH]	CC(=O)NCC#CCC[NH-]	115.4
[CH2]C(=O)NC1CCN(C(C)C)C1	[CH2-]C(=O)NC1CCN(C(C)C)C1	153.2
C#CC1[CH]C(=O)NCC1	C#CC1[CH-]C(=O)NCC1	159.2
O=C([C]1CO1)c1ccccc1	O=C(c1ccccc1)[C-]1CO1	168.5
[CH2]C(=O)NCC#CCCN	[CH2-]C(=O)NCC#CCCN	182.8
C[C](N=[N+]=[N-])S(C)(=O)=O	C[C-](N=[N+]=[N-])S(C)(=O)=O	189.2
[CH2]S(=O)(=O)C(C)N=[N+]=[N-]	[CH2-]S(=O)(=O)C(C)N=[N+]=[N-]	250.1
C#CC1CC[N]C(=O)C1	C#CC1CC[N-]C(=O)C1	252.6
CC(=O)[N]C1CCN(C(C)C)C1	CC(=O)[N-]C1CCN(C(C)C)C1	267.9
CC(=O)[N]CC#CCCN	CC(=O)[N-]CC#CCCN	284.9
[C]#CC1CCNC(=O)C1	[C-]#CC1CCNC(=O)C1	313.0